Deprotonation enthalpies, computed (gas phase, 298.15 K, ±0.6 kcal/mol)

**CC(C)C1CCCC(C(=O)O)NC1**

ion formed: atom; deprotonation enthalpy (kcal/mol)
CC(C)C1CCCC(C(=O)[O-])NC1: O; 340.2
CC(C)C1CCC[C-](C(=O)O)NC1: C; 365.8

**CC(C)C1CCCC(C)N1CCO**

CC(C)C1CCCC(C)N1CC[O-]: O; 376.7